## Conformers (calculated, gas phase, atoms numbered as in the SMILES, hydrogens last, machine-learned potential, ±0.4 kJ/mol)

### O/N=C\c1cc(O/C(=N\O)c2ccncn2)cnn1

conformer,shape,relative energy (kJ/mol)
1,H20-O1-N2-C3 0°; N2-C3-C4-C5 180°; C5-C6-O7-C8 -18°; C6-O7-C8-N9 111°; C8-N9-O10-H23 180°; hydrogen bond O1-H···N19 1.73 Å,0.0
2,H20-O1-N2-C3 0°; N2-C3-C4-C5 179°; C5-C6-O7-C8 4°; C6-O7-C8-N9 77°; C8-N9-O10-H23 -180°; hydrogen bond O1-H···N19 1.73 Å,0.5
3,H20-O1-N2-C3 180°; N2-C3-C4-C5 3°; C5-C6-O7-C8 -21°; C6-O7-C8-N9 121°; C8-N9-O10-H23 179°,1.9
4,H20-O1-N2-C3 0°; N2-C3-C4-C5 -179°; C5-C6-O7-C8 172°; C6-O7-C8-N9 -73°; C8-N9-O10-H23 179°; hydrogen bond O1-H···N19 1.74 Å,2.5
5,H20-O1-N2-C3 -180°; N2-C3-C4-C5 0°; C5-C6-O7-C8 157°; C6-O7-C8-N9 125°; C8-N9-O10-H23 179°,4.5

### O/N=C/c1cc(O/C=C\c2nnc[nH]2)n[nH]1

conformer,shape,relative energy (kJ/mol)
1,H17-O1-N2-C3 -180°; N2-C3-C4-C5 180°; C5-C6-O7-C8 -170°; C6-O7-C8-C9 -176°; C8-C9-C10-N11 -179°,0.0
2,H17-O1-N2-C3 -180°; N2-C3-C4-C5 180°; C5-C6-O7-C8 23°; C6-O7-C8-C9 -161°; C8-C9-C10-N11 177°,4.8
3,H17-O1-N2-C3 180°; N2-C3-C4-C5 0°; C5-C6-O7-C8 -178°; C6-O7-C8-C9 -179°; C8-C9-C10-N11 -180°,8.5